**Computed tautomers (isolated molecules, 298.15 K, ±0.4 to 0.9 kcal/mol)**

tautomer A                                    tautomer B                                       ΔH (A to B) (kcal/mol)  ΔG (A to B) (kcal/mol)  B at equilibrium (%)
NS(=O)(=O)c1[nH]nnc1C(=O)O                    NS(=O)(=O)c1nn[nH]c1C(=O)O                       1.3                     1.1                     14
NS(=O)(=O)c1[nH]nnc1C(=O)O                    NS(=O)(=O)c1n[nH]nc1C(=O)O                       1.1                     1.1                     14
NS(=O)(=O)c1[nH]nnc1C(=O)O                    NS(=O)(=O)C1=NN=NC1=C(O)O                        19.4                    19.2                    <1
NS(=O)(=O)c1[nH]nnc1C(=O)O                    NS(=O)(=O)C1=NN=NC1C(=O)O                        30.5                    29.8                    <1
NS(=O)(=O)c1c(O)cccc1OC(F)(F)F                NS(=O)(=O)C1C(=O)C=CC=C1OC(F)(F)F                20.7                    20.0                    <1
NS(=O)(=O)c1c(O)cnc2c(OC(F)(F)F)c(S)c(O)cc12  NS(=O)(=O)C1C(=O)C=NC2=C1CC(=O)C(=S)C2OC(F)(F)F  43.2                    42.1                    <1
NS(=O)(=O)c1c(O)cnc2c(OC(F)(F)F)c(S)c(O)cc12  NS(=O)(=O)c1c(O)cnc2c1=CC(=O)C(S)C=2OC(F)(F)F    30.1                    29.3                    <1
NS(=O)(=O)c1c(O)cnc2c(OC(F)(F)F)c(S)c(O)cc12  NS(=O)(=O)C1C(O)=CN=C2C1=CC(=O)C(=S)C2OC(F)(F)F  42.6                    42.0                    <1
NS(=O)(=O)c1c(O)cnc2c(OC(F)(F)F)c(S)c(O)cc12  NS(=O)(=O)c1c(O)cnc2c1=CC(O)C(=S)C=2OC(F)(F)F    39.2                    39.4                    <1
NS(=O)(=O)c1cc(C(F)(F)F)ncc1C(O)=NO           NS(=O)(=O)c1cc(C(F)(F)F)ncc1C(O)N=O              23.9                    23.8                    <1
NS(=O)(=O)c1cc(C(F)(F)F)ncc1C(O)=NO           NS(=O)(=O)c1cc(C(F)(F)F)ncc1C(=O)NO              -4.7                    -4.4                    >99
NS(=O)(=O)c1cc[nH]n1                          NS(=O)(=O)c1ccn[nH]1                             0.4                     0.4                     32
NS(=O)(=O)c1ccn[nH]1                          NS(=O)(=O)c1cc[nH]n1                             -0.4                    -0.4                    68
NS(=O)(=O)c1cnc[nH]1                          NS(=O)(=O)c1c[nH]cn1                             -1.6                    -1.3                    89